**Conformers, computed (gas phase, atoms numbered as in the SMILES, hydrogens last, ±0.4 kJ/mol)**

N#C[C@](N)(CN)Oc1ccccc1:

{"conformer": "1", "shape": "C2-C3-N4-H14 66°; C2-C3-C5-N6 178°; C3-C5-N6-H18 -164°; C2-C3-O7-C8 -73°; C3-O7-C8-C9 -96°", "delta_e_kj_per_mol": 0.00}
{"conformer": "2", "shape": "C2-C3-N4-H14 -168°; C2-C3-C5-N6 177°; C3-C5-N6-H18 78°; C2-C3-O7-C8 -78°; C3-O7-C8-C9 34°", "delta_e_kj_per_mol": 2.36}
{"conformer": "3", "shape": "C2-C3-N4-H14 61°; C2-C3-C5-N6 -62°; C3-C5-N6-H18 67°; C2-C3-O7-C8 -80°; C3-O7-C8-C9 -121°", "delta_e_kj_per_mol": 5.80}
{"conformer": "4", "shape": "C2-C3-N4-H14 59°; C2-C3-C5-N6 56°; C3-C5-N6-H18 49°; C2-C3-O7-C8 -77°; C3-O7-C8-C9 -148°", "delta_e_kj_per_mol": 5.87}
{"conformer": "5", "shape": "C2-C3-N4-H14 42°; C2-C3-C5-N6 64°; C3-C5-N6-H18 161°; C2-C3-O7-C8 -67°; C3-O7-C8-C9 -90°", "delta_e_kj_per_mol": 6.17}

N#C[C@](N)(CN)c1ccc(Cl)cc1:

{"conformer": "1", "shape": "C2-C3-N4-H14 53°; C2-C3-C5-N6 62°; C3-C5-N6-H18 161°; C2-C3-C7-C8 -159°", "delta_e_kj_per_mol": 0.00}
{"conformer": "2", "shape": "C2-C3-N4-H14 -56°; C2-C3-C5-N6 -58°; C3-C5-N6-H18 -58°; C2-C3-C7-C8 -167°", "delta_e_kj_per_mol": 4.36}
{"conformer": "3", "shape": "C2-C3-N4-H14 -54°; C2-C3-C5-N6 61°; C3-C5-N6-H18 -57°; C2-C3-C7-C8 -158°", "delta_e_kj_per_mol": 6.10}
{"conformer": "4", "shape": "C2-C3-N4-H14 -54°; C2-C3-C5-N6 -179°; C3-C5-N6-H18 -52°; C2-C3-C7-C8 -149°", "delta_e_kj_per_mol": 6.10}
{"conformer": "5", "shape": "C2-C3-N4-H14 -54°; C2-C3-C5-N6 -54°; C3-C5-N6-H18 -161°; C2-C3-C7-C8 21°", "delta_e_kj_per_mol": 10.56}

N#C[C@](N)(CN)c1ccc(N)cc1:

{"conformer": "1", "shape": "C2-C3-N4-H14 -65°; C2-C3-C5-N6 61°; C3-C5-N6-H18 -79°; C2-C3-C7-C8 -161°; C9-C10-N11-H22 27°", "delta_e_kj_per_mol": 0.00}
{"conformer": "2", "shape": "C2-C3-N4-H14 -65°; C2-C3-C5-N6 61°; C3-C5-N6-H18 -80°; C2-C3-C7-C8 18°; C9-C10-N11-H22 26°", "delta_e_kj_per_mol": 0.36}
{"conformer": "3", "shape": "C2-C3-N4-H14 -55°; C2-C3-C5-N6 -58°; C3-C5-N6-H18 62°; C2-C3-C7-C8 13°; C9-C10-N11-H22 -26°", "delta_e_kj_per_mol": 2.89}
{"conformer": "4", "shape": "C2-C3-N4-H14 -52°; C2-C3-C5-N6 -178°; C3-C5-N6-H18 64°; C2-C3-C7-C8 -148°; C9-C10-N11-H22 157°", "delta_e_kj_per_mol": 4.56}
{"conformer": "5", "shape": "C2-C3-N4-H14 -53°; C2-C3-C5-N6 -60°; C3-C5-N6-H18 -73°; C2-C3-C7-C8 -166°; C9-C10-N11-H22 -158°", "delta_e_kj_per_mol": 9.84}